One bond to hydrogen stretched or pressed: calculated positions (nm) and forces (kJ/mol/nm, ±9); atoms in the order of the SMILES, hydrogens last

molecule                bond     relaxed length (nm)  length (nm)  force on H, away from its neighbour (kJ/mol/nm)  energy above the relaxed shape (kJ/mol)
O=C(CCF)C(O)O           C6–H13   0.1094               0.1007       3492                                             14.0
CC#C[C@@H](OC)c1ccccc1  C11–H23  0.1081               0.1298       -4032                                            53.5
O=CC/C(O)=C/CCl         C7–H14   0.1087               0.1196       -2566                                            15.5

# O=C(CCF)C(O)O

15
positions, forces
O -0.1362 0.0485 0.0811 0 9 20
C -0.0511 0.0007 0.0094 -20 59 -2
C 0.0918 -0.0167 0.0509 -20 13 -4
C 0.1164 0.0329 0.1913 1 17 15
F 0.2496 0.0114 0.2231 16 -3 1
C -0.0894 -0.0412 -0.1329 -822 3099 637
O -0.0143 0.0451 -0.2154 63 109 -21
O -0.2255 -0.0298 -0.1521 -100 41 27
H 0.1175 -0.1226 0.0428 9 -15 -2
H 0.1546 0.0359 -0.0210 0 -2 0
H 0.0554 -0.0204 0.2638 -4 -1 2
H 0.0964 0.1395 0.1998 -1 -14 -4
H -0.0637 -0.1370 -0.1503 896 -3314 -638
H -0.0452 0.0324 -0.3054 -5 -9 -18
H -0.2582 0.0298 -0.0834 -12 11 -12

# CC#C[C@@H](OC)c1ccccc1

24
positions, forces
C -0.3820 -0.0655 -0.1390 9 -12 -18
C -0.2693 -0.0245 -0.0558 -8 -3 3
C -0.1769 0.0101 0.0137 27 15 8
C -0.0659 0.0526 0.1001 -13 0 16
O -0.0519 -0.0322 0.2136 -6 31 1
C -0.0179 -0.1656 0.1809 -13 -38 16
C 0.0658 0.0675 0.0259 18 -19 -48
C 0.0847 0.0230 -0.1043 17 -1 -48
C 0.2093 0.0358 -0.1656 -64 2 82
C 0.3154 0.0930 -0.0966 216 87 33
C 0.2968 0.1379 0.0338 2724 1489 1818
C 0.1727 0.1251 0.0946 154 121 195
H -0.4576 -0.1156 -0.0790 -6 -1 5
H -0.3497 -0.1339 -0.2172 -2 6 6
H -0.4279 0.0211 -0.1862 -4 2 0
H -0.0918 0.1493 0.1434 5 -12 -7
H -0.0935 -0.2107 0.1162 8 4 7
H 0.0794 -0.1709 0.1315 13 -5 -10
H -0.0135 -0.2199 0.2748 -4 16 -16
H 0.0019 -0.0214 -0.1579 4 4 5
H 0.2231 0.0007 -0.2669 14 7 -1
H 0.4120 0.1029 -0.1441 -17 -3 -4
H 0.3954 0.1918 0.0987 -3066 -1674 -2014
H 0.1580 0.1587 0.1965 -4 -15 -30

# O=CC/C(O)=C/CCl

15
positions, forces
O 0.1051 -0.2085 0.1641 -2 -4 0
C 0.0948 -0.0966 0.2091 5 10 -9
C 0.0070 0.0106 0.1499 16 -7 0
C -0.0263 -0.0086 0.0048 -10 -50 39
O -0.0692 -0.1326 -0.0314 -8 0 -14
C -0.0221 0.0916 -0.0834 -40 131 -82
C -0.0567 0.0746 -0.2265 -1653 1536 -695
Cl 0.0846 0.1145 -0.3311 -65 -4 38
H 0.1489 -0.0692 0.3010 -1 3 2
H 0.0533 0.1078 0.1660 -6 -8 3
H -0.0847 0.0090 0.2100 -7 7 -5
H -0.0220 -0.1966 0.0238 2 -2 4
H 0.0076 0.1897 -0.0492 0 -23 -11
H -0.1437 0.1488 -0.2614 1837 -1619 770
H -0.0844 -0.0277 -0.2487 -69 30 -42